## Electron affinities of radicals, computed (gas phase, 298.15 K, ±0.5 kcal/mol)

| radical | anion | electron affinity (kcal/mol) |
| --- | --- | --- |
| Cc1cc(C[O])n[nH]1 | Cc1cc(C[O-])n[nH]1 | 43.0 |
| CC1=CC(CO)=N[N]1 | Cc1cc(CO)n[n-]1 | 69.7 |
| CCCC#CC[S] | CCCC#CC[S-] | 51.4 |
| O=C([CH]C1CCCC1)c1ncc(B(O)O)o1 | O=C([CH-]C1CCCC1)c1ncc(B(O)O)o1 | 52.7 |
| [O]B(O)c1cnc(C(=O)CC2CCCC2)o1 | O=C(CC1CCCC1)c1ncc(B([O-])O)o1 | 86.2 |